# Enthalpies of isomers, computed (gas phase, 298.15 K)

## C7H15N3 (±0.2 kcal/mol)

isomer: enthalpy above the lowest of these (kcal/mol)
NC[C@@H]1NCN[C@@H]2CC[C@@H]12: 8.1
NC[C@@H]1NCN[C@H]2CC[C@H]12: 10.1
NC[C@@H]1NCN[C@H]2CC[C@@H]12: 0.4
NC[C@@H]1NCN[C@@H]2CC[C@H]12: 0.0

## C11H10O5S (±0.7 kcal/mol)

COC(=O)c1ccc2cc(S(C)(=O)=O)oc2c1: 4.6
CC(=O)Oc1ccc2cc(S(C)(=O)=O)oc2c1: 5.5
COC(=O)c1cc2ccc(S(C)(=O)=O)cc2o1: 2.2
CC(=O)Oc1cc2ccc(S(C)(=O)=O)cc2o1: 0.0

## C3H5F (±0.2 kcal/mol)

C/C=C\F: 0.0
C=CCF: 3.2

## C16H28N4O2S2 (±0.3 kcal/mol)

CC(=O)N[C@@H]1CS[C@@H]2CNC[C@@](S)(C(=O)N[C@@H]3CNC[C@@H](C)C3)[C@H]12: 7.5
CC(=O)N[C@@H]1CS[C@@H]2CNC[C@@](S)(C(=O)N[C@H]3CNC[C@@H](C)C3)[C@@H]12: 0.0
CC(=O)N[C@@H]1CS[C@@H]2CNC[C@@](S)(C(=O)N[C@@H]3CNC[C@H](C)C3)[C@H]12: 6.7
CC(=O)N[C@@H]1CS[C@@H]2CNC[C@@](S)(C(=O)N[C@H]3CNC[C@H](C)C3)[C@@H]12: 3.6

## C7H14OSi (±0.19 kcal/mol)

C=C[C@@H]1O[C@@H]1[Si](C)(C)C: 2.0
C=C[C@@H]1O[C@H]1[Si](C)(C)C: 0.0

## C10H16N6O3 (±0.3 kcal/mol)

CCO[C@@H](O)[C@@H](CCCc1conn1)n1cnnn1: 0.6
CCO[C@@H](O)[C@H](CCCc1conn1)n1cnnn1: 0.0